## Tautomers, calculated (isolated molecules, 298.15 K, ±1.4 to 3 kJ/mol)

tautomer A: tautomer B, ΔH (A to B) (kJ/mol), ΔG (A to B) (kJ/mol), B at equilibrium (%)
C#CCc1cc(O)oc1O: C#CCC1CC(=O)OC1=O, -146, -143, >99
C#CCC1C=C(O)OC1=O: C#CCC1CC(=O)OC1=O, -89, -88, >99
C#CCC1=C(O)OC(=O)C1: C#CCC1CC(=O)OC1=O, -87, -84, >99
CN=C(O)C(N)C1C=CC(=N)C=C1: CNC(=O)C(N)c1ccc(N)cc1, -150, -152, >99
CNC(O)=C(N)c1ccc(N)cc1: CNC(=O)C(N)c1ccc(N)cc1, -99, -100, >99
CNC(=O)C(N)C1C=CC(=N)C=C1: CNC(=O)C(N)c1ccc(N)cc1, -94, -95, >99
CNC(O)C(=N)C1C=CC(=N)C=C1: CNC(=O)C(N)c1ccc(N)cc1, -193, -197, >99
OC=CC(O)C(O)c1ccncc1: O=CCC(O)C(O)c1ccncc1, -42, -43, >99
C#CC1=CC2=CC=CC(C(C)=O)C2=N1: C#Cc1cc2cccc(C(C)=O)c2[nH]1, -176, -172, >99
C#CC1=CC2=CC=CC(C(=C)O)C2=N1: C#Cc1cc2cccc(C(C)=O)c2[nH]1, -215, -215, >99
C#Cc1cc2cccc(C(=C)O)c2[nH]1: C#Cc1cc2cccc(C(C)=O)c2[nH]1, -65, -66, >99
CN(Cc1ccco1)C(O)=CC1CO1: CN(Cc1ccco1)C(=O)CC1CO1, -74, -77, >99
C=C(O)N(C)Cc1ccc([N+](=O)[O-])cc1: CC(=O)N(C)Cc1ccc([N+](=O)[O-])cc1, -100, -104, >99
NC(O)=c1ccc(=Cc2ccccc2)cc1: NC(=O)c1ccc(Cc2ccccc2)cc1, -150, -150, >99
N=C(O)C1C=CC(=Cc2ccccc2)C=C1: NC(=O)c1ccc(Cc2ccccc2)cc1, -157, -158, >99
NC(=O)C1C=CC(=Cc2ccccc2)C=C1: NC(=O)c1ccc(Cc2ccccc2)cc1, -107, -107, >99
N=C(O)c1ccc(Cc2ccccc2)cc1: NC(=O)c1ccc(Cc2ccccc2)cc1, -47, -49, >99
NCC1C=C(O)N(Cc2ccccc2)C1: NCC1CC(=O)N(Cc2ccccc2)C1, -120, -119, >99
COCNC=C(O)OC: COCNCC(=O)OC, -99, -99, >99
OC(O)=CC(F)F: O=C(O)CC(F)F, -94, -96, >99
C=C(O)OCCC(C)Cc1ccccc1: CC(=O)OCCC(C)Cc1ccccc1, -107, -110, >99
CP(C)c1cc(C2CC2)n[nH]1: CP(C)c1cc(C2CC2)[nH]n1, 8, 8, 3